Conformers (calculated, isolated molecules, atoms numbered as in the SMILES, hydrogens last, from a machine-learned potential, ±0.4 kJ/mol):

CC(C)Oc1c(C(F)F)ncc(O)c1C(N)=O:

| conformer | shape | ΔE (kJ/mol) |
| --- | --- | --- |
| 1 | C1-C2-O4-C5 -71°; C2-O4-C5-C6 -70°; C5-C6-C7-F8 88°; C11-C12-O13-H27 178°; C12-C14-C15-N16 -167°; hydrogen bond O13-H···O17 1.64 Å | 0.00 |
| 2 | C1-C2-O4-C5 -68°; C2-O4-C5-C6 -74°; C5-C6-C7-F8 -136°; C11-C12-O13-H27 178°; C12-C14-C15-N16 -168°; hydrogen bond O13-H···O17 1.65 Å | 5.54 |
| 3 | C1-C2-O4-C5 -171°; C2-O4-C5-C6 -113°; C5-C6-C7-F8 -52°; C11-C12-O13-H27 178°; C12-C14-C15-N16 -156°; hydrogen bond O13-H···O17 1.68 Å | 6.20 |
| 4 | C1-C2-O4-C5 -171°; C2-O4-C5-C6 -103°; C5-C6-C7-F8 116°; C11-C12-O13-H27 178°; C12-C14-C15-N16 -163°; hydrogen bond O13-H···O17 1.67 Å | 7.48 |
| 5 | C1-C2-O4-C5 166°; C2-O4-C5-C6 -69°; C5-C6-C7-F8 -22°; C11-C12-O13-H27 177°; C12-C14-C15-N16 -168°; hydrogen bond O13-H···O17 1.64 Å | 15.07 |

CC(C)Oc1cc(NB(O)O)cc(O)c1C(C)C:

| conformer | shape | ΔE (kJ/mol) |
| --- | --- | --- |
| 1 | C1-C2-O4-C5 -163°; C2-O4-C5-C6 7°; C6-C7-N8-B9 140°; C7-N8-B9-O10 -1°; N8-B9-O10-H28 -6° | 0.00 |
| 2 | C1-C2-O4-C5 -75°; C2-O4-C5-C6 -7°; C6-C7-N8-B9 178°; C7-N8-B9-O10 1°; N8-B9-O10-H28 -179° | 9.50 |
| 3 | C1-C2-O4-C5 -75°; C2-O4-C5-C6 -6°; C6-C7-N8-B9 3°; C7-N8-B9-O10 -1°; N8-B9-O10-H28 179° | 9.64 |